Bond lengths and angles, calculated (isolated molecules, atoms numbered as in the SMILES, hydrogens last)

**CC(=O)C(=O)/C=C/[C@@H](O)Br**

| bond | length (Å) |
| --- | --- |
| C1-C2 | 1.497 |
| C2=O3 | 1.210 |
| C2-C4 | 1.537 |
| C4=O5 | 1.215 |
| C4-C6 | 1.477 |
| C6=C7 | 1.335 |
| C7-C8 | 1.481 |
| C8-O9 | 1.374 |
| C8-Br10 | 1.997 |
| C1-H11 | 1.089 |
| C1-H12 | 1.089 |
| C1-H13 | 1.085 |
| C6-H14 | 1.079 |
| C7-H15 | 1.083 |
| C8-H16 | 1.088 |
| O9-H17 | 0.960 |

| angle | value (degrees) |
| --- | --- |
| C1-C2-O3 | 124.3 |
| C1-C2-C4 | 116.2 |
| O3-C2-C4 | 119.5 |
| C2-C4-O5 | 119.2 |
| C2-C4-C6 | 116.6 |
| O5-C4-C6 | 124.3 |
| C4-C6-C7 | 119.4 |
| C6-C7-C8 | 123.6 |
| C7-C8-O9 | 111.4 |
| C7-C8-Br10 | 106.8 |
| O9-C8-Br10 | 111.0 |

**C=C[C@@H](N)C(=O)OCSC**

| bond | length (Å) |
| --- | --- |
| C1=C2 | 1.331 |
| C2-C3 | 1.507 |
| C3-N4 | 1.457 |
| C3-C5 | 1.515 |
| C5=O6 | 1.205 |
| C5-O7 | 1.340 |
| O7-C8 | 1.438 |
| C8-S9 | 1.785 |
| S9-C10 | 1.803 |
| C1-H11 | 1.082 |
| C1-H12 | 1.080 |
| C2-H13 | 1.085 |
| C3-H14 | 1.089 |
| N4-H15 | 1.013 |
| N4-H16 | 1.011 |
| C8-H17 | 1.086 |
| C8-H18 | 1.086 |
| C10-H19 | 1.086 |
| C10-H20 | 1.086 |
| C10-H21 | 1.087 |

| angle | value (degrees) |
| --- | --- |
| C1-C2-C3 | 123.7 |
| C2-C3-N4 | 114.2 |
| C2-C3-C5 | 108.2 |
| N4-C3-C5 | 107.5 |
| C3-C5-O6 | 123.7 |
| C3-C5-O7 | 111.3 |
| O6-C5-O7 | 124.9 |
| C5-O7-C8 | 116.4 |
| O7-C8-S9 | 113.5 |
| C8-S9-C10 | 100.7 |

**CC(C)c1cccc(/C=C\CC2CC2)c1**

| bond | length (Å) |
| --- | --- |
| C1-C2 | 1.528 |
| C2-C3 | 1.527 |
| C2-C4 | 1.512 |
| C4:C5 | 1.393 |
| C5:C6 | 1.392 |
| C6:C7 | 1.387 |
| C7:C8 | 1.399 |
| C8-C9 | 1.473 |
| C9=C10 | 1.340 |
| C10-C11 | 1.499 |
| C11-C12 | 1.511 |
| C12-C13 | 1.500 |
| C13-C14 | 1.506 |
| C8:C15 | 1.396 |
| C15:C4 | 1.395 |
| C14-C12 | 1.502 |
| C1-H16 | 1.089 |
| C1-H17 | 1.090 |
| C1-H18 | 1.091 |
| C2-H19 | 1.093 |
| C3-H20 | 1.091 |
| C3-H21 | 1.090 |
| C3-H22 | 1.089 |
| C5-H23 | 1.083 |
| C6-H24 | 1.081 |
| C7-H25 | 1.082 |
| C9-H26 | 1.085 |
| C10-H27 | 1.085 |
| C11-H28 | 1.094 |
| C11-H29 | 1.090 |
| C12-H30 | 1.083 |
| C13-H31 | 1.080 |
| C13-H32 | 1.079 |
| C14-H33 | 1.079 |
| C14-H34 | 1.081 |
| C15-H35 | 1.082 |

| angle | value (degrees) |
| --- | --- |
| C1-C2-C3 | 110.7 |
| C1-C2-C4 | 110.9 |
| C3-C2-C4 | 111.9 |
| C2-C4-C5 | 120.8 |
| C2-C4-C15 | 120.6 |
| C5-C4-C15 | 118.5 |
| C4-C5-C6 | 120.6 |
| C5-C6-C7 | 120.2 |
| C6-C7-C8 | 120.4 |
| C7-C8-C9 | 119.2 |
| C7-C8-C15 | 118.5 |
| C9-C8-C15 | 122.3 |
| C8-C9-C10 | 127.2 |
| C9-C10-C11 | 127.3 |

**N#Cc1cc(C(=O)C[C@@H]2C[C@H]2NN)c[nH]1**

| bond | length (Å) |
| --- | --- |
| N1#C2 | 1.159 |
| C2-C3 | 1.417 |
| C3:C4 | 1.376 |
| C4:C5 | 1.420 |
| C5-C6 | 1.473 |
| C6=O7 | 1.217 |
| C6-C8 | 1.515 |
| C8-C9 | 1.498 |
| C9-C10 | 1.505 |
| C10-C11 | 1.501 |
| C11-N12 | 1.431 |
| N12-N13 | 1.430 |
| C5:C14 | 1.383 |
| C14:N15 | 1.352 |
| N15:C3 | 1.378 |
| C11-C9 | 1.496 |
| C4-H16 | 1.076 |
| C8-H17 | 1.094 |
| C8-H18 | 1.095 |
| C9-H19 | 1.081 |
| C10-H20 | 1.079 |
| C10-H21 | 1.080 |
| C11-H22 | 1.091 |
| N12-H23 | 1.010 |
| N13-H24 | 1.012 |
| N13-H25 | 1.018 |
| C14-H26 | 1.075 |
| N15-H27 | 1.004 |

| angle | value (degrees) |
| --- | --- |
| N1-C2-C3 | 179.4 |
| C2-C3-C4 | 130.5 |
| C2-C3-N15 | 121.5 |
| C4-C3-N15 | 108.0 |
| C3-C4-C5 | 107.0 |
| C4-C5-C6 | 129.0 |
| C4-C5-C14 | 107.3 |
| C6-C5-C14 | 123.8 |
| C5-C6-O7 | 120.7 |
| C5-C6-C8 | 117.1 |
| O7-C6-C8 | 122.1 |
| C6-C8-C9 | 112.6 |
| C8-C9-C10 | 120.4 |
| C8-C9-C11 | 119.6 |

**CC(=O)NCC(=N)OCc1ccc(Cl)cc1**

| bond | length (Å) |
| --- | --- |
| C1-C2 | 1.506 |
| C2=O3 | 1.217 |
| C2-N4 | 1.369 |
| N4-C5 | 1.451 |
| C5-C6 | 1.508 |
| C6=N7 | 1.265 |
| C6-O8 | 1.355 |
| O8-C9 | 1.441 |
| C9-C10 | 1.501 |
| C10:C11 | 1.395 |
| C11:C12 | 1.389 |
| C12:C13 | 1.390 |
| C13-Cl14 | 1.732 |
| C13:C15 | 1.388 |
| C15:C16 | 1.391 |
| C16:C10 | 1.394 |
| C1-H17 | 1.088 |
| C1-H18 | 1.091 |
| C1-H19 | 1.085 |
| N4-H20 | 1.005 |
| C5-H21 | 1.087 |
| C5-H22 | 1.086 |
| N7-H23 | 1.015 |
| C9-H24 | 1.087 |
| C9-H25 | 1.086 |
| C11-H26 | 1.083 |
| C12-H27 | 1.080 |
| C15-H28 | 1.080 |
| C16-H29 | 1.080 |

| angle | value (degrees) |
| --- | --- |
| C1-C2-O3 | 123.0 |
| C1-C2-N4 | 115.3 |
| O3-C2-N4 | 121.7 |
| C2-N4-C5 | 119.0 |
| N4-C5-C6 | 109.3 |
| C5-C6-N7 | 127.9 |
| C5-C6-O8 | 109.6 |
| N7-C6-O8 | 122.3 |
| C6-O8-C9 | 115.6 |
| O8-C9-C10 | 109.1 |
| C9-C10-C11 | 119.7 |
| C9-C10-C16 | 121.2 |
| C11-C10-C16 | 119.0 |
| C10-C11-C12 | 121.0 |

**Cc1nsc(C(=O)NC2CN(C(F)(F)F)C2)c1C(N)=O**

| bond | length (Å) |
| --- | --- |
| C1-C2 | 1.499 |
| C2:N3 | 1.321 |
| N3:S4 | 1.636 |
| S4:C5 | 1.697 |
| C5-C6 | 1.495 |
| C6=O7 | 1.226 |
| C6-N8 | 1.340 |
| N8-C9 | 1.440 |
| C9-C10 | 1.538 |
| C10-N11 | 1.481 |
| N11-C12 | 1.391 |
| C12-F13 | 1.331 |
| C12-F14 | 1.333 |
| C12-F15 | 1.357 |
| N11-C16 | 1.485 |
| C5:C17 | 1.386 |
| C17-C18 | 1.489 |
| C18-N19 | 1.351 |
| C18=O20 | 1.226 |
| C17:C2 | 1.432 |
| C16-C9 | 1.541 |
| C1-H21 | 1.092 |
| C1-H22 | 1.087 |
| C1-H23 | 1.086 |
| N8-H24 | 1.016 |
| C9-H25 | 1.086 |
| C10-H26 | 1.088 |
| C10-H27 | 1.090 |
| C16-H28 | 1.090 |
| C16-H29 | 1.085 |
| N19-H30 | 1.001 |
| N19-H31 | 1.004 |

| angle | value (degrees) |
| --- | --- |
| C1-C2-N3 | 117.9 |
| C1-C2-C17 | 127.0 |
| N3-C2-C17 | 115.1 |
| C2-N3-S4 | 110.6 |
| N3-S4-C5 | 95.5 |
| S4-C5-C6 | 114.7 |
| S4-C5-C17 | 108.8 |
| C6-C5-C17 | 136.5 |
| C5-C6-O7 | 118.7 |
| C5-C6-N8 | 117.8 |
| O7-C6-N8 | 123.5 |
| C6-N8-C9 | 119.5 |
| N8-C9-C10 | 111.6 |
| N8-C9-C16 | 113.9 |